# Calculated tautomeric equilibria (isolated molecules, 298.15 K, machine-learned potential, ±0.02 eV)

tautomer A	tautomer B	ΔH (A to B) (eV)	ΔG (A to B) (eV)
CC(=O)OC1CCCC(CN)C1	C=C(O)OC1CCCC(CN)C1	1.235	1.265
Sc1cccc(CCC2CC2)c1	S=C1C=CC=C(CCC2CC2)C1	1.026	1.037
Sc1cccc(CCC2CC2)c1	S=C1C=CCC(=CCC2CC2)C1	1.255	1.275
Sc1cccc(CCC2CC2)c1	S=C1C=CCC(CCC2CC2)=C1	0.889	0.906
Sc1cccc(CCC2CC2)c1	S=C1CC=CC(=CCC2CC2)C1	1.301	1.315
CN(CCO)C(=O)CC#N	CN(CCO)C(O)=CC#N	0.591	0.587
CC(=O)C1CCC(C=O)C1=O	CC(O)=C1CCC(C=O)=C1O	0.065	0.088
CC(=O)C1CCC(C=O)C1=O	C=C(O)C1=C(O)C(C=O)CC1	0.657	0.673
CC(=O)C1CCC(C=O)C1=O	C=C(O)C1CCC(=CO)C1=O	0.360	0.428
CC(=O)C1CCC(C=O)C1=O	CC(=O)C1=C(O)C(C=O)CC1	-0.024	-0.016